Tautomeric equilibria, calculated (isolated molecules, 298.15 K, from a machine-learned potential, ±0.02 eV)

tautomer A: tautomer B | ΔH (A to B) (eV) | ΔG (A to B) (eV)
- C=C(O)NC(B(O)O)C(=O)O: CC(=O)NC(B(O)O)C(=O)O | -1.104 | -1.154
- CC(=O)NC(B(O)O)=C(O)O: CC(=O)NC(B(O)O)C(=O)O | -0.461 | -0.510
- C=C(O)NC(B(O)O)=C(O)O: CC(=O)NC(B(O)O)C(=O)O | -1.620 | -1.687
- CC(O)=NC(B(O)O)=C(O)O: CC(=O)NC(B(O)O)C(=O)O | -1.095 | -1.158
- C(CC1CCNC1)=NCC1CCCCN1: C(=CC1CCNC1)NCC1CCCCN1 | 0.049 | 0.028
- C=C1NC([Si](C)(C=CO)CCNC2CCCC(OCC)C2)=CO1: CCOC1CCCC(NCC[Si](C)(CC=O)c2coc(C)n2)C1 | -1.502 | -1.526
- C=C1NC([Si](C)(CC=O)CCNC2CCCC(OCC)C2)=CO1: CCOC1CCCC(NCC[Si](C)(CC=O)c2coc(C)n2)C1 | -0.882 | -0.958
- CCOC1CCCC(NCC[Si](C)(C=CO)c2coc(C)n2)C1: CCOC1CCCC(NCC[Si](C)(CC=O)c2coc(C)n2)C1 | -0.364 | -0.389
- Cc1cc(Cc2ccccc2)n[nH]1: Cc1cc(Cc2ccccc2)[nH]n1 | -0.007 | 0.004
- CCC1CC(S(C)(=O)=O)CC=C1O: CCC1CC(S(C)(=O)=O)CCC1=O | -0.400 | -0.394
- CCC1=C(O)CCC(S(C)(=O)=O)C1: CCC1CC(S(C)(=O)=O)CCC1=O | -0.350 | -0.336
- CC(C)(C)N1CC(c2ccccc2)C=C1O: CC(C)(C)N1CC(c2ccccc2)CC1=O | -1.200 | -1.202